Electron affinities of radicals (computed, isolated molecules, 298.15 K, from a machine-learned potential, ±0.4 kcal/mol)

radical	anion	electron affinity (kcal/mol)
CC#CC(C)([NH])O	CC#CC(C)([NH-])O	37.2
CC#CC(C)(N)[O]	CC#CC(C)(N)[O-]	52.7